Bond lengths and angles of O=C(/C=C\CCO)CF, calculated (isolated molecules, atoms numbered as in the SMILES, hydrogens last):

bond: length (Å)
- O1=C2: 1.221
- C2-C3: 1.470
- C3=C4: 1.343
- C4-C5: 1.493
- C5-C6: 1.531
- C6-O7: 1.409
- C2-C8: 1.516
- C8-F9: 1.379

angle: value (degrees)
- O1-C2-C3: 125.1
- O1-C2-C8: 116.5
- C3-C2-C8: 118.4
- C2-C3-C4: 124.3
- C3-C4-C5: 127.4
- C4-C5-C6: 112.2
- C5-C6-O7: 112.8
- C2-C8-F9: 112.7